Bond dissociation enthalpy by substituent, calculated (isolated molecules, 298.15 K, from a machine-learned potential, ±0.6 kcal/mol):

substituent: molecule, product, bond dissociation enthalpy (kcal/mol)
- 2-oxopropyl: C=C(C)CC(=O)OC(C)CCC(C)=O, C=C(C)C[C]=O + CC(=O)CCC(C)[O], 98.6
- allyl: C=CCCC(C)OC(=O)CC(=C)C, C=CCCC(C)[O] + C=C(C)C[C]=O, 100.0
- H: C=C(C)CC(=O)OC(C)C, C=C(C)C[C]=O + CC(C)[O], 100.8
- cyclobutyl: C=C(C)CC(=O)OC(C)CC1CCC1, C=C(C)C[C]=O + CC([O])CC1CCC1, 101.0
- 4-chlorophenyl: C=C(C)CC(=O)OC(C)Cc1ccc(Cl)cc1, C=C(C)C[C]=O + CC([O])Cc1ccc(Cl)cc1, 102.0
- phenyl: C=C(C)CC(=O)OC(C)Cc1ccccc1, C=C(C)C[C]=O + CC([O])Cc1ccccc1, 102.3